Effects of one substituent, computed (isolated molecules, 298.15 K, machine-learned potential, ±0.019 eV):

Bond dissociation enthalpy:

| substituent | molecule | product | bond dissociation enthalpy (eV) |
| --- | --- | --- | --- |
| dihydroxyboryl | O=c1ccn(B(O)O)cc1 | O=c1c[c]n(B(O)O)cc1 + [H] | 4.716 |
| methyl | Cn1ccc(=O)cc1 | Cn1[c]cc(=O)cc1 + [H] | 4.836 |
| 2-hydroxyethyl | O=c1ccn(CCO)cc1 | O=c1c[c]n(CCO)cc1 + [H] | 4.839 |
| carboxymethyl | O=C(O)Cn1ccc(=O)cc1 | O=C(O)Cn1[c]cc(=O)cc1 + [H] | 4.840 |
| 4-cyanophenyl | N#Cc1ccc(-n2ccc(=O)cc2)cc1 | N#Cc1ccc(-n2[c]cc(=O)cc2)cc1 + [H] | 4.840 |
| propargyl | C#CCn1ccc(=O)cc1 | C#CCn1[c]cc(=O)cc1 + [H] | 4.847 |
| 4-aminophenyl | Nc1ccc(-n2ccc(=O)cc2)cc1 | Nc1ccc(-n2[c]cc(=O)cc2)cc1 + [H] | 4.851 |
| bromo | O=c1ccn(Br)cc1 | O=c1c[c]n(Br)cc1 + [H] | 4.870 |
| fluoro | O=c1ccn(F)cc1 | O=c1c[c]n(F)cc1 + [H] | 4.871 |
| hydroxy | O=c1ccn(O)cc1 | O=c1c[c]n(O)cc1 + [H] | 4.897 |
| methoxy | COn1ccc(=O)cc1 | COn1[c]cc(=O)cc1 + [H] | 4.899 |
| nitro | O=c1ccn([N+](=O)[O-])cc1 | O=c1c[c]n([N+](=O)[O-])cc1 + [H] | 4.947 |

Proton affinity:

| substituent | molecule | product | proton affinity (eV) |
| --- | --- | --- | --- |
| nitro | CC(C)CC(=O)C[N+](=O)[O-] | CC(C)CC(=[OH+])C[N+](=O)[O-] | 8.390 |
| fluoro | CC(C)CC(=O)CF | CC(C)CC(=[OH+])CF | 8.452 |
| chloro | CC(C)CC(=O)CCl | CC(C)CC(=[OH+])CCl | 8.553 |
| H | CC(=O)CC(C)C | CC(=[OH+])CC(C)C | 8.638 |
| mercapto | CC(C)CC(=O)CS | CC(C)CC(=[OH+])CS | 8.651 |
| methylsulfonyl | CC(C)CC(=O)CS(C)(=O)=O | CC(C)CC(=[OH+])CS(C)(=O)=O | 8.686 |
| 4-(trifluoromethyl)phenyl | CC(C)CC(=O)Cc1ccc(C(F)(F)F)cc1 | CC(C)CC(=[OH+])Cc1ccc(C(F)(F)F)cc1 | 8.747 |
| tert-butyl | CC(C)CC(=O)CC(C)(C)C | CC(C)CC(=[OH+])CC(C)(C)C | 8.877 |
| formyl | CC(C)CC(=O)CC=O | CC(C)CC(=[OH+])CC=O | 8.891 |
| carboxy | CC(C)CC(=O)CC(=O)O | CC(C)CC(=[OH+])CC(=O)O | 8.969 |
| phenyl | CC(C)CC(=O)Cc1ccccc1 | CC(C)CC(=[OH+])Cc1ccccc1 | 8.984 |
| cyclopropyl | CC(C)CC(=O)CC1CC1 | CC(C)CC(=[OH+])CC1CC1 | 8.987 |

| substituent | molecule | product | proton affinity (eV) |
| --- | --- | --- | --- |
| difluoromethyl | O=CC(F)F | [OH+]=CC(F)F | 7.186 |
| chloro | O=CCl | [OH+]=CCl | 7.186 |
| H | formaldehyde, C=O | C=[OH+] | 7.358 |
| hydroxy | formic acid, O=CO | OC=[OH+] | 7.683 |
| hydroxymethyl | O=CCO | OCC=[OH+] | 8.094 |
| propargyl | C#CCC=O | C#CCC=[OH+] | 8.127 |
| vinyl | acrolein, C=CC=O | C=CC=[OH+] | 8.264 |
| phenoxy | O=COc1ccccc1 | [OH+]=COc1ccccc1 | 8.286 |
| acetamido | CC(=O)NC=O | CC(=O)NC=[OH+] | 8.652 |
| 2-thienyl | 2-formylthiophene, O=Cc1cccs1 | [OH+]=Cc1cccs1 | 8.792 |
| dimethylamino | N,N-dimethylformamide, CN(C)C=O | CN(C)C=[OH+] | 9.190 |
| 4-aminophenyl | Nc1ccc(C=O)cc1 | Nc1ccc(C=[OH+])cc1 | 9.396 |